**Bonds broken and formed, computed (gas phase, 298.15 K, bond dissociation enthalpies in kcal/mol, ±0.5 kcal/mol)**

NCn1cncn1 + methane (C) → Cc1ncnn1CN + hydrogen ([H][H]); broken C-H in NCn1cncn1 118.3, C-H in methane (C) 104.7; formed C-C in Cc1ncnn1CN 111.7, H-H in hydrogen ([H][H]) 104.1; ΔH 223.0 - 215.8 = 7.2 kcal/mol